## Isomers, calculated (gas phase, 298.15 K)

### C8H14O3 (±0.9 kJ/mol)

isomer	ΔH relative to the lowest isomer listed (kJ/mol)
CO[C@H]1CCC(=O)[C@H](OC)C1	0.0
CO[C@H]1CCC(=O)[C@@H](OC)C1	5.0

### C9H15N3O2 (±3 kJ/mol)

isomer	ΔH relative to the lowest isomer listed (kJ/mol)
CCCNC(=O)[C@H](C#N)CNC(C)=O	0.0
C=C[C@H](N/C=C\NC(C)=O)NC(C)=O	90.3
C#CC[C@H](CN)C(=O)NCNC(C)=O	140.9
CN(C)CNC(=O)[C@H](N)c1ccco1	147.1
CO[C@H]1CCC[C@@H](Oc2nnc[nH]2)C1	166.9
NCC1(Oc2ncno2)CCCCC1	178.2
CCOc1ncnc(NO)c1C(C)C	204.7
C=C[C@H](N)c1nc([C@@H](N)OCC)co1	207.8

### C8H9NO2 (±2 kJ/mol)

isomer	ΔH relative to the lowest isomer listed (kJ/mol)
N#CC[C@H]1CC[C@@H](C=O)C1=O	0.0
C#C[C@H]1CC[C@H](C(N)=O)C1=O	60.1